Computed geometry (gas phase, Å, at the energy minimum)

C[S@@](=O)c1cc(CN)n[nH]1, C5H9N3OS:

Rotational constants (GHz): 2.976, 0.597, 0.544

19
C[S@@](=O)c1cc(CN)n[nH]1 C5H9N3OS
N -0.350 -1.106 -1.391
N -2.414 -1.713 1.477
C 2.474 2.152 0.208
O 1.387 2.536 -2.168
N 0.254 0.067 -1.631
H 0.603 0.315 -2.542
H -1.782 -2.851 -0.249
H -0.673 -2.775 1.115
C 0.269 0.871 -0.550
H 2.192 1.913 1.231
H -0.551 0.521 1.477
C -0.358 0.192 0.473
C -0.713 -1.044 -0.110
H 3.001 1.323 -0.260
H -3.157 -1.250 0.970
H 3.073 3.059 0.178
H -2.834 -2.490 1.969
C -1.401 -2.199 0.542
S 0.983 2.480 -0.740

CC(C)(C)[C@@H]1CCCC1=O, C9H16O:

Rotational constants (GHz): 1.987, 1.113, 0.869

26
CC(C)(C)[C@@H]1CCCC1=O C9H16O
C 0.391 1.458 -0.731
H 0.536 -2.658 0.130
H -1.211 -2.909 0.172
H 1.422 -0.372 -0.688
H -0.422 -2.004 1.463
H 0.066 0.442 1.907
C -0.637 -0.911 -0.413
H 1.558 3.217 -0.266
C 0.956 0.290 1.291
C 0.988 2.451 0.253
C -1.957 -0.272 0.015
H 2.764 1.378 0.840
O -0.121 1.758 -1.784
H 1.516 -0.539 1.717
C 0.548 0.042 -0.167
H -1.951 -0.004 1.073
H -1.536 -1.966 -2.069
H 1.892 2.051 2.214
H -2.774 -0.977 -0.139
H -2.171 0.622 -0.570
H -0.858 -0.391 -2.511
H 0.210 -1.767 -2.217
C -0.710 -1.275 -1.897
C 1.769 1.587 1.237
H 0.148 2.942 0.751
C -0.417 -2.193 0.390

CC(C)[C@@H]1CCC[C@@H](CO)C1, C10H20O:

Rotational constants (GHz): 1.450, 0.773, 0.576

31
CC(C)[C@@H]1CCC[C@@H](CO)C1 C10H20O
C 0.442 -1.662 2.594
H 1.060 -2.847 0.137
H -1.130 1.051 -2.500
C 0.967 1.082 -2.229
H 0.153 -0.866 3.277
H 0.307 0.956 2.229
H -0.158 -3.734 1.053
H -0.603 -2.926 -0.443
H -0.477 3.182 -1.352
C -0.700 -0.242 -0.852
H -1.774 -0.316 -0.647
H 1.123 -0.326 0.284
C 0.044 -0.303 0.485
C -0.441 1.039 -1.647
H 0.236 -2.612 3.088
C -0.261 0.957 1.299
H -1.322 0.943 1.574
O 1.240 -0.004 -3.102
C 0.013 -2.843 0.449
C 0.040 2.236 0.527
C -0.296 -1.586 1.259
H 1.720 1.013 -1.445
H -0.432 -1.094 -1.474
H 0.608 0.031 -3.823
H -1.793 2.315 -0.578
H -1.373 -1.567 1.465
H 1.115 2.302 0.342
H 1.116 2.037 -2.744
H -0.222 3.106 1.131
C -0.721 2.275 -0.793
H 1.521 -1.598 2.435

COC(=O)c1cccc(/C=C/CBr)c1, C11H11BrO2:

Rotational constants (GHz): 1.732, 0.137, 0.130

25
COC(=O)c1cccc(/C=C/CBr)c1 C11H11BrO2
C 0.608 -0.584 1.928
H -2.009 2.905 -3.404
C 0.648 -1.083 0.629
C 0.054 0.672 2.158
H 0.177 -0.746 -1.424
H 1.012 -1.167 2.741
C -2.277 3.426 -2.491
H -2.061 3.167 -0.328
C 1.238 -2.410 0.309
O 1.695 -3.043 1.400
C 2.272 -4.326 1.137
H -3.346 3.604 -2.457
C -1.766 2.745 -1.280
C 0.132 -0.332 -0.425
H 0.032 1.073 3.161
H 2.594 -4.702 2.101
C -0.436 0.921 -0.202
H 3.115 -4.229 0.458
C -0.980 1.664 -1.343
H -0.720 1.272 -2.321
C -0.459 1.418 1.107
Br -1.494 5.220 -2.647
H 1.533 -4.988 0.693
O 1.303 -2.875 -0.803
H -0.865 2.400 1.304

COC(=O)c1cccc(/C=C\CBr)c1, C11H11BrO2:

Rotational constants (GHz): 0.626, 0.353, 0.231

25
COC(=O)c1cccc(/C=C\CBr)c1 C11H11BrO2
C 0.822 -1.300 -2.232
C 2.922 0.332 0.427
C 1.186 -0.518 -1.040
H 3.283 -0.892 -1.297
C -0.372 1.597 1.698
H -0.901 -2.180 -0.335
Br -2.918 -1.493 -1.618
H -3.560 1.922 1.528
H -2.626 1.734 3.039
C 0.231 0.144 -0.265
C 2.535 -0.398 -0.690
O -0.090 2.234 2.682
H -2.417 3.190 2.055
H 2.239 1.552 2.073
H -0.813 0.116 -0.542
C -0.236 -2.110 -2.383
C -2.619 2.123 2.025
C 0.621 0.881 0.851
H 3.968 0.404 0.688
C -1.225 -2.450 -1.333
H 1.508 -1.220 -3.068
H -1.504 -3.498 -1.369
O -1.625 1.452 1.244
H -0.376 -2.595 -3.340
C 1.965 0.972 1.204

O=C1O[C@@H](S)C[C@@H]1C(F)(F)F, C5H5F3O2S:

Rotational constants (GHz): 1.741, 0.638, 0.549

16
O=C1O[C@@H](S)C[C@@H]1C(F)(F)F C5H5F3O2S
C -0.193 1.122 -0.824
F -2.595 -0.505 -1.517
H 1.837 2.261 2.169
H -1.442 0.202 0.635
C -0.732 -0.124 -0.125
H 0.317 -1.288 1.413
S 1.072 1.177 2.335
O 1.055 1.383 -0.346
O -0.721 1.793 -1.651
F -1.781 -2.186 -0.447
C 0.512 -0.749 0.491
C 1.404 0.474 0.698
H 2.462 0.268 0.591
C -1.467 -1.042 -1.071
H 0.985 -1.423 -0.221
F -0.714 -1.363 -2.128